# Conformers (calculated, gas phase, atoms numbered as in the SMILES, hydrogens last, from a machine-learned potential, ±0.4 kJ/mol)

## OB(O)[C@H]1N[C@@H]1Cl

conformer	shape	relative energy (kJ/mol)
1	H8-O1-B2-O3 -175°; O1-B2-O3-H9 1°; O1-B2-C4-N5 -5°; hydrogen bond O1-H···N5 2.22 Å	0.00
2	H8-O1-B2-O3 -180°; O1-B2-O3-H9 1°; O1-B2-C4-N5 158°	7.46
3	H8-O1-B2-O3 -176°; O1-B2-O3-H9 -179°; O1-B2-C4-N5 -3°; hydrogen bond O1-H···N5 2.22 Å	9.67
4	H8-O1-B2-O3 1°; O1-B2-O3-H9 -1°; O1-B2-C4-N5 -24°	19.06
5	H8-O1-B2-O3 -3°; O1-B2-O3-H9 0°; O1-B2-C4-N5 -45°	26.41

## OB(O)[C@H]1N[C@H]1c1ccc(C(F)(F)F)cc1

conformer	shape	relative energy (kJ/mol)
1	H17-O1-B2-O3 -178°; O1-B2-O3-H18 0°; O1-B2-C4-N5 0°; N5-C6-C7-C8 -27°; C9-C10-C11-F12 -54°; hydrogen bond O1-H···N5 2.27 Å	0.00
2	H17-O1-B2-O3 -178°; O1-B2-O3-H18 -179°; O1-B2-C4-N5 2°; N5-C6-C7-C8 -17°; C9-C10-C11-F12 139°; hydrogen bond O1-H···N5 2.26 Å	11.78
3	H17-O1-B2-O3 179°; O1-B2-O3-H18 3°; O1-B2-C4-N5 166°; N5-C6-C7-C8 -32°; C9-C10-C11-F12 -100°	16.26
4	H17-O1-B2-O3 0°; O1-B2-O3-H18 4°; O1-B2-C4-N5 170°; N5-C6-C7-C8 -32°; C9-C10-C11-F12 139°	25.33
5	H17-O1-B2-O3 0°; O1-B2-O3-H18 3°; O1-B2-C4-N5 174°; N5-C6-C7-C8 -2°; C9-C10-C11-F12 56°	26.42

## OB(O)[C@H]1N[C@@H]1c1ccc(C(F)(F)F)cc1

conformer	shape	relative energy (kJ/mol)
1	H17-O1-B2-O3 -175°; O1-B2-O3-H18 1°; O1-B2-C4-N5 -5°; N5-C6-C7-C8 143°; C9-C10-C11-F12 29°; hydrogen bond O1-H···N5 2.22 Å	0.00
2	H17-O1-B2-O3 -175°; O1-B2-O3-H18 1°; O1-B2-C4-N5 -5°; N5-C6-C7-C8 61°; C9-C10-C11-F12 -31°; hydrogen bond O1-H···N5 2.21 Å	5.09
3	H17-O1-B2-O3 1°; O1-B2-O3-H18 0°; O1-B2-C4-N5 -23°; N5-C6-C7-C8 167°; C9-C10-C11-F12 -61°	12.93
4	H17-O1-B2-O3 -175°; O1-B2-O3-H18 -179°; O1-B2-C4-N5 -5°; N5-C6-C7-C8 -134°; C9-C10-C11-F12 -90°; hydrogen bond O1-H···N5 2.19 Å	16.77

## OB(O)[C@H]1N[C@H]1c1ccc(F)cc1

conformer	shape	relative energy (kJ/mol)
1	H14-O1-B2-O3 -1°; O1-B2-O3-H15 -179°; O1-B2-C4-N5 -180°; N5-C6-C7-C8 -37°; hydrogen bond O3-H···N5 2.26 Å	0.00
2	H14-O1-B2-O3 -178°; O1-B2-O3-H15 -179°; O1-B2-C4-N5 1°; N5-C6-C7-C8 -20°; hydrogen bond O1-H···N5 2.26 Å	11.58
3	H14-O1-B2-O3 3°; O1-B2-O3-H15 180°; O1-B2-C4-N5 -11°; N5-C6-C7-C8 -40°	16.58
4	H14-O1-B2-O3 171°; O1-B2-O3-H15 177°; O1-B2-C4-N5 -44°; N5-C6-C7-C8 151°	26.21

## O[C@H]1N[C@H]1CCl

conformer	shape	relative energy (kJ/mol)
1	H7-O1-C2-N3 15°; N3-C4-C5-Cl6 -81°	0.00
2	H7-O1-C2-N3 19°; N3-C4-C5-Cl6 163°	0.21
3	H7-O1-C2-N3 87°; N3-C4-C5-Cl6 -72°	7.97
4	H7-O1-C2-N3 89°; N3-C4-C5-Cl6 164°	8.47

## O[C@H]1N[C@H]1Oc1ccccc1

conformer	shape	relative energy (kJ/mol)
1	H12-O1-C2-N3 -49°; N3-C4-O5-C6 -82°; C4-O5-C6-C7 7°	0.00
2	H12-O1-C2-N3 -71°; N3-C4-O5-C6 -81°; C4-O5-C6-C7 -171°	2.47
3	H12-O1-C2-N3 -39°; N3-C4-O5-C6 160°; C4-O5-C6-C7 167°	3.42